Electron affinities of radicals, calculated (gas phase, 298.15 K, ±0.02 eV)

radical: anion; electron affinity (eV)
- [CH2]C(=O)NCC(=O)C(O)S(C)(=O)=O: [CH2-]C(=O)NCC(=O)C(O)S(C)(=O)=O; 2.482
- CC(=O)[N]CC(=O)C(O)S(C)(=O)=O: CC(=O)[N-]CC(=O)C(O)S(C)(=O)=O; 3.713
- CC(=O)N[CH]C(=O)C(O)S(C)(=O)=O: CC(=O)N[CH-]C(=O)C(O)S(C)(=O)=O; 2.561
- CC(=O)NCC(=O)[C](O)S(C)(=O)=O: CC(=O)NCC(=O)[C-](O)S(C)(=O)=O; 2.797
- [CH2]S(=O)(=O)C(O)C(=O)CNC(C)=O: [CH2-]S(=O)(=O)C(O)C(=O)CNC(C)=O; 3.162
- [CH2]C(=O)OC(O)C(C)=O: [CH2-]C(=O)OC(O)C(C)=O; 2.443
- CC(=O)O[C](O)C(C)=O: CC(=O)O[C-](O)C(C)=O; 1.675
- [CH2]C(=O)C(O)OC(C)=O: [CH2-]C(=O)C(O)OC(C)=O; 2.618
- [CH2]C(=O)OCC(=O)C(O)C(N)=O: [CH2-]C(=O)OCC(=O)C(O)C(N)=O; 2.667
- CC(=O)O[CH]C(=O)C(O)C(N)=O: CC(=O)O[CH-]C(=O)C(O)C(N)=O; 2.572
- CC(=O)OCC(=O)[C](O)C(N)=O: CC(=O)OCC(=O)[C-](O)C(N)=O; 2.345
- CC(=O)OCC(=O)C([O])C(N)=O: CC(=O)OCC(=O)C([O-])C(N)=O; 3.078
- CC(=O)OCC(=O)C(O)C([NH])=O: CC(=O)OCC(=O)C(O)C([NH-])=O; 3.700